## Computed conformers of CSCC(=O)N(C)CC(=O)O (isolated molecules, atoms numbered as in the SMILES, hydrogens last, from a machine-learned potential, ±0.4 kJ/mol)

{"conformer": "1", "shape": "C1-S2-C3-C4 -55°; S2-C3-C4-O5 102°; C3-C4-N6-C7 15°; C4-N6-C8-C9 -78°; N6-C8-C9-O10 -2°", "relative_energy_kj_per_mol": 0.00}
{"conformer": "2", "shape": "C1-S2-C3-C4 59°; S2-C3-C4-O5 -104°; C3-C4-N6-C7 13°; C4-N6-C8-C9 -82°; N6-C8-C9-O10 -4°", "relative_energy_kj_per_mol": 2.36}
{"conformer": "3", "shape": "C1-S2-C3-C4 63°; S2-C3-C4-O5 -107°; C3-C4-N6-C7 7°; C4-N6-C8-C9 -82°; N6-C8-C9-O10 -116°; hydrogen bond O11-H···O5 1.77 Å", "relative_energy_kj_per_mol": 2.78}
{"conformer": "4", "shape": "C1-S2-C3-C4 59°; S2-C3-C4-O5 -101°; C3-C4-N6-C7 -13°; C4-N6-C8-C9 81°; N6-C8-C9-O10 178°", "relative_energy_kj_per_mol": 6.89}
{"conformer": "5", "shape": "C1-S2-C3-C4 60°; S2-C3-C4-O5 -103°; C3-C4-N6-C7 11°; C4-N6-C8-C9 -81°; N6-C8-C9-O10 178°", "relative_energy_kj_per_mol": 8.30}